## Conformers, computed (gas phase, atoms numbered as in the SMILES, hydrogens last, from a machine-learned potential, ±0.004 eV)

### C=C[C@@H](OC/C=C\c1ccccc1)OC(F)(F)F

| conformer | shape | relative energy (eV) |
| --- | --- | --- |
| 1 | C1-C2-C3-O4 130°; C2-C3-O4-C5 -167°; C3-O4-C5-C6 75°; O4-C5-C6-C7 -134°; C6-C7-C8-C9 140° | 0.000 |
| 2 | C1-C2-C3-O4 126°; C2-C3-O4-C5 -172°; C3-O4-C5-C6 61°; O4-C5-C6-C7 87°; C6-C7-C8-C9 148° | 0.015 |
| 3 | C1-C2-C3-O4 8°; C2-C3-O4-C5 -170°; C3-O4-C5-C6 63°; O4-C5-C6-C7 87°; C6-C7-C8-C9 148° | 0.025 |
| 4 | C1-C2-C3-O4 126°; C2-C3-O4-C5 -173°; C3-O4-C5-C6 173°; O4-C5-C6-C7 145°; C6-C7-C8-C9 35° | 0.028 |
| 5 | C1-C2-C3-O4 17°; C2-C3-O4-C5 -169°; C3-O4-C5-C6 64°; O4-C5-C6-C7 38°; C6-C7-C8-C9 42° | 0.059 |

### C=C[C@@H](OC/C=C\c1ccccc1)S(C)(=O)=O

| conformer | shape | relative energy (eV) |
| --- | --- | --- |
| 1 | C1-C2-C3-O4 4°; C2-C3-O4-C5 -145°; C3-O4-C5-C6 63°; O4-C5-C6-C7 -135°; C6-C7-C8-C9 -139° | 0.000 |
| 2 | C1-C2-C3-O4 0°; C2-C3-O4-C5 -156°; C3-O4-C5-C6 164°; O4-C5-C6-C7 139°; C6-C7-C8-C9 -145° | 0.032 |
| 3 | C1-C2-C3-O4 157°; C2-C3-O4-C5 -147°; C3-O4-C5-C6 63°; O4-C5-C6-C7 -133°; C6-C7-C8-C9 -143° | 0.075 |
| 4 | C1-C2-C3-O4 131°; C2-C3-O4-C5 -58°; C3-O4-C5-C6 -58°; O4-C5-C6-C7 -40°; C6-C7-C8-C9 144° | 0.116 |
| 5 | C1-C2-C3-O4 -11°; C2-C3-O4-C5 -87°; C3-O4-C5-C6 -77°; O4-C5-C6-C7 114°; C6-C7-C8-C9 -132° | 0.132 |

### C=C[C@@H](OC/C=C/c1ccccc1)[N+](=O)[O-]

| conformer | shape | relative energy (eV) |
| --- | --- | --- |
| 1 | C1-C2-C3-O4 4°; C2-C3-O4-C5 -168°; C3-O4-C5-C6 66°; O4-C5-C6-C7 -119°; C6-C7-C8-C9 13° | 0.000 |
| 2 | C1-C2-C3-O4 139°; C2-C3-O4-C5 -162°; C3-O4-C5-C6 -64°; O4-C5-C6-C7 115°; C6-C7-C8-C9 -157° | 0.031 |
| 3 | C1-C2-C3-O4 5°; C2-C3-O4-C5 -163°; C3-O4-C5-C6 80°; O4-C5-C6-C7 8°; C6-C7-C8-C9 7° | 0.036 |
| 4 | C1-C2-C3-O4 4°; C2-C3-O4-C5 -167°; C3-O4-C5-C6 -172°; O4-C5-C6-C7 -120°; C6-C7-C8-C9 -169° | 0.040 |
| 5 | C1-C2-C3-O4 138°; C2-C3-O4-C5 -172°; C3-O4-C5-C6 -175°; O4-C5-C6-C7 -121°; C6-C7-C8-C9 13° | 0.064 |